Bond dissociation enthalpies, calculated (isolated molecules, 298.15 K, from a machine-learned potential, ±0.5 kcal/mol)

**CC(C)CC=CCCN**

{"bond": "C-H", "radicals_formed": "CC(C)CC=[C]CCN + [H] (hydrogen atom)", "bond_dissociation_enthalpy_kcal_per_mol": 108.2}
{"bond": "C-H", "radicals_formed": "CC(C)C[C]=CCCN + [H] (hydrogen atom)", "bond_dissociation_enthalpy_kcal_per_mol": 108.2}
{"bond": "C-C", "radicals_formed": "[CH]=CCC(C)C + [CH2]CN", "bond_dissociation_enthalpy_kcal_per_mol": 101.7}
{"bond": "C-H", "radicals_formed": "[CH2]C(C)CC=CCCN + [H] (hydrogen atom)", "bond_dissociation_enthalpy_kcal_per_mol": 101.6}
{"bond": "C-C", "radicals_formed": "[CH2]C(C)C + [CH]=CCCN", "bond_dissociation_enthalpy_kcal_per_mol": 101.2}
{"bond": "N-H", "radicals_formed": "CC(C)CC=CCC[NH] + [H] (hydrogen atom)", "bond_dissociation_enthalpy_kcal_per_mol": 100.2}
{"bond": "C-H", "radicals_formed": "C[C](C)CC=CCCN + [H] (hydrogen atom)", "bond_dissociation_enthalpy_kcal_per_mol": 97.0}
{"bond": "C-H", "radicals_formed": "CC(C)CC=CC[CH]N + [H] (hydrogen atom)", "bond_dissociation_enthalpy_kcal_per_mol": 92.1}
{"bond": "C-C", "radicals_formed": "[CH3] (methyl radical) + C[CH]CC=CCCN", "bond_dissociation_enthalpy_kcal_per_mol": 88.7}
{"bond": "C-H", "radicals_formed": "CC(C)CC=C[CH]CN + [H] (hydrogen atom)", "bond_dissociation_enthalpy_kcal_per_mol": 87.1}
{"bond": "C-H", "radicals_formed": "CC(C)[CH]C=CCCN + [H] (hydrogen atom)", "bond_dissociation_enthalpy_kcal_per_mol": 86.5}
{"bond": "C-N", "radicals_formed": "[CH2]CC=CCC(C)C + [NH2] (amino radical)", "bond_dissociation_enthalpy_kcal_per_mol": 86.3}
{"bond": "C-C", "radicals_formed": "C[CH]C (isopropyl radical) + [CH2]C=CCCN", "bond_dissociation_enthalpy_kcal_per_mol": 73.5}
{"bond": "C-C", "radicals_formed": "[CH2]C=CCC(C)C + [CH2]N", "bond_dissociation_enthalpy_kcal_per_mol": 68.0}

**CC(C)CC=CCCc1ccccc1**

{"bond": "C-H", "radicals_formed": "CC(C)CC=CCCc1cc[c]cc1 + [H] (hydrogen atom)", "bond_dissociation_enthalpy_kcal_per_mol": 112.9}
{"bond": "C-H", "radicals_formed": "CC(C)CC=CCCc1c[c]ccc1 + [H] (hydrogen atom)", "bond_dissociation_enthalpy_kcal_per_mol": 112.4}
{"bond": "C-H", "radicals_formed": "CC(C)CC=CCCc1[c]cccc1 + [H] (hydrogen atom)", "bond_dissociation_enthalpy_kcal_per_mol": 112.2}
{"bond": "C-H", "radicals_formed": "CC(C)CC=[C]CCc1ccccc1 + [H] (hydrogen atom)", "bond_dissociation_enthalpy_kcal_per_mol": 108.1}
{"bond": "C-H", "radicals_formed": "CC(C)C[C]=CCCc1ccccc1 + [H] (hydrogen atom)", "bond_dissociation_enthalpy_kcal_per_mol": 107.5}
{"bond": "C-C", "radicals_formed": "[CH2]CC=CCC(C)C + [c]1ccccc1 (phenyl radical)", "bond_dissociation_enthalpy_kcal_per_mol": 104.0}
{"bond": "C-C", "radicals_formed": "[CH]=CCC(C)C + [CH2]Cc1ccccc1", "bond_dissociation_enthalpy_kcal_per_mol": 102.5}
{"bond": "C-C", "radicals_formed": "[CH2]C(C)C + [CH]=CCCc1ccccc1", "bond_dissociation_enthalpy_kcal_per_mol": 102.3}
{"bond": "C-H", "radicals_formed": "[CH2]C(C)CC=CCCc1ccccc1 + [H] (hydrogen atom)", "bond_dissociation_enthalpy_kcal_per_mol": 101.7}
{"bond": "C-H", "radicals_formed": "C[C](C)CC=CCCc1ccccc1 + [H] (hydrogen atom)", "bond_dissociation_enthalpy_kcal_per_mol": 97.2}
{"bond": "C-H", "radicals_formed": "CC(C)CC=CC[CH]c1ccccc1 + [H] (hydrogen atom)", "bond_dissociation_enthalpy_kcal_per_mol": 89.5}
{"bond": "C-C", "radicals_formed": "[CH3] (methyl radical) + C[CH]CC=CCCc1ccccc1", "bond_dissociation_enthalpy_kcal_per_mol": 88.8}
{"bond": "C-H", "radicals_formed": "CC(C)[CH]C=CCCc1ccccc1 + [H] (hydrogen atom)", "bond_dissociation_enthalpy_kcal_per_mol": 86.4}
{"bond": "C-H", "radicals_formed": "CC(C)CC=C[CH]Cc1ccccc1 + [H] (hydrogen atom)", "bond_dissociation_enthalpy_kcal_per_mol": 86.3}
{"bond": "C-C", "radicals_formed": "C[CH]C (isopropyl radical) + [CH2]C=CCCc1ccccc1", "bond_dissociation_enthalpy_kcal_per_mol": 74.5}
{"bond": "C-C", "radicals_formed": "[CH2]C=CCC(C)C + [CH2]c1ccccc1 (benzyl radical)", "bond_dissociation_enthalpy_kcal_per_mol": 63.9}

**CC(C)CC=CCF**

{"bond": "C-H", "radicals_formed": "CC(C)CC=[C]CF + [H] (hydrogen atom)", "bond_dissociation_enthalpy_kcal_per_mol": 110.4}
{"bond": "C-H", "radicals_formed": "CC(C)C[C]=CCF + [H] (hydrogen atom)", "bond_dissociation_enthalpy_kcal_per_mol": 108.3}
{"bond": "C-C", "radicals_formed": "[CH]=CCC(C)C + [CH2]F", "bond_dissociation_enthalpy_kcal_per_mol": 102.6}
{"bond": "C-C", "radicals_formed": "[CH2]C(C)C + [CH]=CCF", "bond_dissociation_enthalpy_kcal_per_mol": 102.1}
{"bond": "C-H", "radicals_formed": "[CH2]C(C)CC=CCF + [H] (hydrogen atom)", "bond_dissociation_enthalpy_kcal_per_mol": 102.1}
{"bond": "C-F", "radicals_formed": "[CH2]C=CCC(C)C + [F] (fluorine atom)", "bond_dissociation_enthalpy_kcal_per_mol": 97.5}
{"bond": "C-H", "radicals_formed": "C[C](C)CC=CCF + [H] (hydrogen atom)", "bond_dissociation_enthalpy_kcal_per_mol": 97.3}
{"bond": "C-C", "radicals_formed": "[CH3] (methyl radical) + C[CH]CC=CCF", "bond_dissociation_enthalpy_kcal_per_mol": 88.9}
{"bond": "C-H", "radicals_formed": "CC(C)[CH]C=CCF + [H] (hydrogen atom)", "bond_dissociation_enthalpy_kcal_per_mol": 85.4}
{"bond": "C-H", "radicals_formed": "CC(C)CC=C[CH]F + [H] (hydrogen atom)", "bond_dissociation_enthalpy_kcal_per_mol": 84.6}
{"bond": "C-C", "radicals_formed": "C[CH]C (isopropyl radical) + [CH2]C=CCF", "bond_dissociation_enthalpy_kcal_per_mol": 73.8}

**CC(C)CC=CCOP(=O)(O)O**

{"bond": "O-P", "radicals_formed": "CC(C)CC=CCO[P](=O)O + [OH] (hydroxyl radical)", "bond_dissociation_enthalpy_kcal_per_mol": 123.7}
{"bond": "O-H", "radicals_formed": "CC(C)CC=CCOP([O])(=O)O + [H] (hydrogen atom)", "bond_dissociation_enthalpy_kcal_per_mol": 114.8}
{"bond": "O-P", "radicals_formed": "CC(C)CC=CC[O] + O=[P](O)O", "bond_dissociation_enthalpy_kcal_per_mol": 113.5}
{"bond": "C-H", "radicals_formed": "CC(C)CC=[C]COP(=O)(O)O + [H] (hydrogen atom)", "bond_dissociation_enthalpy_kcal_per_mol": 110.4}
{"bond": "C-H", "radicals_formed": "CC(C)C[C]=CCOP(=O)(O)O + [H] (hydrogen atom)", "bond_dissociation_enthalpy_kcal_per_mol": 108.0}
{"bond": "C-C", "radicals_formed": "[CH2]C(C)C + [CH]=CCOP(=O)(O)O", "bond_dissociation_enthalpy_kcal_per_mol": 103.2}
{"bond": "C-C", "radicals_formed": "[CH]=CCC(C)C + [CH2]OP(=O)(O)O", "bond_dissociation_enthalpy_kcal_per_mol": 102.0}
{"bond": "C-H", "radicals_formed": "[CH2]C(C)CC=CCOP(=O)(O)O + [H] (hydrogen atom)", "bond_dissociation_enthalpy_kcal_per_mol": 100.0}
{"bond": "C-H", "radicals_formed": "C[C](C)CC=CCOP(=O)(O)O + [H] (hydrogen atom)", "bond_dissociation_enthalpy_kcal_per_mol": 96.7}
{"bond": "C-C", "radicals_formed": "[CH3] (methyl radical) + C[CH]CC=CCOP(=O)(O)O", "bond_dissociation_enthalpy_kcal_per_mol": 89.8}
{"bond": "C-H", "radicals_formed": "CC(C)[CH]C=CCOP(=O)(O)O + [H] (hydrogen atom)", "bond_dissociation_enthalpy_kcal_per_mol": 85.6}
{"bond": "C-H", "radicals_formed": "CC(C)CC=C[CH]OP(=O)(O)O + [H] (hydrogen atom)", "bond_dissociation_enthalpy_kcal_per_mol": 84.3}
{"bond": "C-O", "radicals_formed": "[CH2]C=CCC(C)C + [O]P(=O)(O)O", "bond_dissociation_enthalpy_kcal_per_mol": 78.6}
{"bond": "C-C", "radicals_formed": "C[CH]C (isopropyl radical) + [CH2]C=CCOP(=O)(O)O", "bond_dissociation_enthalpy_kcal_per_mol": 74.7}